Geometry, calculated (isolated molecules, Å, at the energy minimum)

**C1C[C@@H]2CCSC[C@@H]2C[C@H]2OCO[C@@H]2C1, C12H20O2S**

35
C1C[C@@H]2CCSC[C@@H]2C[C@H]2OCO[C@@H]2C1
H 1.076 0.942 -0.894
C -1.594 -1.424 -0.414
C -0.239 -1.553 -1.137
C 2.578 0.610 0.539
H -1.342 3.854 -1.579
H 1.145 -3.109 0.471
C 2.652 -1.934 1.429
H -0.190 0.066 1.698
C -1.830 3.305 -0.772
H 2.710 1.669 0.760
H -1.931 1.490 1.186
H -0.826 0.979 -1.591
C 1.027 -1.140 -0.365
C 1.160 0.351 0.023
H -3.313 -0.116 -0.231
C -1.117 1.526 0.451
C 1.264 -2.080 0.822
C 0.121 0.867 1.031
H -0.277 -1.007 -2.083
H -0.090 -2.599 -1.411
S 2.958 -0.273 2.067
O -0.829 2.890 0.137
H 0.587 1.612 1.679
H 0.516 -1.925 1.602
H -2.809 -0.417 -1.886
H -2.177 -2.330 -0.582
C -1.655 1.049 -0.882
H -1.441 -1.370 0.664
H 1.854 -1.324 -1.062
C -2.441 -0.235 -0.875
H 3.314 0.328 -0.217
H 3.417 -2.169 0.686
H -2.579 3.928 -0.279
H 2.784 -2.611 2.271
O -2.483 2.147 -1.256

Rotational constants (GHz): 0.976, 0.376, 0.297

**C1C[C@@H]2CCSC[C@@H]2C[C@H]2OCO[C@H]2C1, C12H20O2S**

35
C1C[C@@H]2CCSC[C@@H]2C[C@H]2OCO[C@H]2C1
C 0.232 2.168 -0.685
C 1.856 0.970 0.848
C -1.079 -1.015 0.297
H 1.186 3.004 0.994
C -0.809 1.133 -1.198
H -1.854 -1.417 0.958
H 1.263 -0.408 -0.694
H 0.017 -0.326 1.986
O -0.474 3.401 -0.782
H -0.576 3.378 -2.831
H 2.290 -1.092 0.525
H -0.336 0.456 -1.912
C 0.711 -3.446 0.663
H -0.319 -2.672 2.367
C -0.985 -1.990 -0.876
H -1.911 -1.976 -1.451
C 0.772 2.033 0.720
H 0.921 -4.409 1.128
H 2.730 1.287 0.275
H 1.552 -3.205 0.010
H -0.174 -1.732 -1.559
C -1.222 3.252 -1.951
C 0.213 -0.983 1.132
C 0.506 -2.370 1.719
O -1.749 1.951 -1.915
H 1.071 2.192 -1.396
H 2.171 0.917 1.893
H 1.404 -2.305 2.339
C -1.609 0.350 -0.164
H -1.804 0.989 0.700
S -0.766 -3.702 -0.344
C 1.439 -0.423 0.384
H -2.036 3.972 -1.958
H -2.581 0.175 -0.630
H -0.050 1.843 1.410

Rotational constants (GHz): 1.068, 0.346, 0.283

**C1C[C@@H]2CCSC[C@@H]2N1, C7H13NS**

22
C1C[C@@H]2CCSC[C@@H]2N1
C 0.544 -2.218 0.111
H 2.832 0.635 0.373
C -0.674 -1.314 0.000
C 0.791 0.772 -0.284
C 2.075 -0.007 -0.075
H 0.308 -3.133 0.652
C -1.107 1.705 0.746
H -1.671 1.353 1.610
N 0.331 1.433 0.936
S 1.881 -1.423 1.029
H -1.490 -1.858 -0.481
C -1.536 0.982 -0.555
H -1.278 2.778 0.663
H 1.004 1.548 -1.029
H -2.516 0.513 -0.467
H 0.451 0.777 1.699
H 0.916 -2.499 -0.877
H -0.304 -0.278 -1.852
H 2.453 -0.363 -1.034
H -1.013 -1.064 1.009
H -1.580 1.692 -1.380
C -0.417 -0.032 -0.793

Rotational constants (GHz): 2.504, 1.191, 0.988

**C1C[C@@H]2CCSC[C@H]2N1, C7H13NS**

22
C1C[C@@H]2CCSC[C@H]2N1
H 2.871 -1.963 0.082
C -0.277 -0.546 -0.031
H 1.879 -1.670 -1.344
C 0.115 0.923 -0.002
C -1.613 -0.509 0.702
C 2.072 -1.342 -0.321
H 1.019 -1.201 1.555
H -0.460 -0.801 -1.081
H 1.548 2.282 -0.904
H -2.247 -1.367 0.486
H -1.432 -0.489 1.779
H 0.461 -2.499 0.498
H 1.028 0.951 -1.946
H -2.667 1.366 1.079
S 2.754 0.335 -0.363
H -3.032 0.655 -0.491
N -1.131 1.567 -0.404
C 0.802 -1.460 0.516
H -1.148 2.544 -0.151
C 1.280 1.226 -0.921
C -2.238 0.821 0.236
H 0.416 1.178 1.026

Rotational constants (GHz): 2.757, 1.064, 0.817